# Calculated conformers of C(#C[C@H]1CCC[C@H]2CCOC[C@@H]2C1)c1ccccc1 (isolated molecules, atoms numbered as in the SMILES, hydrogens last, machine-learned potential, ±0.4 kJ/mol)

conformer	shape	energy above the lowest (kJ/mol)
1	C6 on C7 equatorial; C13 on C12 equatorial	0.00
2	C6 on C7 equatorial; C13 on C12 equatorial	8.75
3	differs in other angles	15.10
4	differs in other angles	18.97
5	differs in other angles	31.83